**Isomers, calculated (isolated molecules, 298.15 K, ±0.2 kcal/mol)**

**C6H6F4O3**

isomer	enthalpy above the lowest of these (kcal/mol)
O=C(/C=C(\O)CF)COC(F)(F)F	0.0
O=C(/C=C(/O)CF)COC(F)(F)F	6.5

**C8H13NO3**

isomer	enthalpy above the lowest of these (kcal/mol)
NC[C@H]1C[C@@H](C(=O)O)CCC1=O	0.2
NC[C@H]1C[C@H](C(=O)O)CCC1=O	0.0